## Electron affinities of radicals (calculated, gas phase, 298.15 K, ±3 kJ/mol)

radical: anion, electron affinity (kJ/mol)
[CH2]C(=O)c1ccc2cccc(C(C)C)c2c1: [CH2-]C(=O)c1ccc2cccc(C(C)C)c2c1, 212